Calculated deprotonation enthalpies of COOCC(N)=O (gas phase, 298.15 K, ±0.4 kcal/mol)

ion formed	atom	deprotonation enthalpy (kcal/mol)
COOCC([NH-])=O	N	360.3